Calculated conformers of NC[C@]12OC[C@H]1CCC[C@@H]2[N+](=O)[O-] (isolated molecules, atoms numbered as in the SMILES, hydrogens last, ±0.004 eV):

conformer: shape, relative energy (eV)
- 1: H14-N1-C2-C3 -71°; N1-C2-C3-O4 -61°; C9-C10-N11-O12 -55°, 0.000
- 2: H14-N1-C2-C3 86°; N1-C2-C3-O4 166°; C9-C10-N11-O12 142°; hydrogen bond N1-H···O13 2.25 Å, 0.015
- 3: H14-N1-C2-C3 177°; N1-C2-C3-O4 57°; C9-C10-N11-O12 146°, 0.016
- 4: H14-N1-C2-C3 171°; N1-C2-C3-O4 50°; C9-C10-N11-O12 -61°, 0.018
- 5: H14-N1-C2-C3 173°; N1-C2-C3-O4 52°; C9-C10-N11-O12 93°, 0.020